**Computed conformers of CC(C)[C@@H]1CC[C@@H](CN)[C@@H](Cl)C1 (isolated molecules, atoms numbered as in the SMILES, hydrogens last, ±0.1 kcal/mol)**

conformer: shape, energy above the lowest (kcal/mol)
1: C1-C2-C4-C5 59°; C6-C7-C8-N9 177°; C7-C8-N9-H28 -82°; C2 on C4 equatorial; C8 on C7 equatorial; Cl11 on C10 axial, 0.00
2: C1-C2-C4-C5 -179°; C6-C7-C8-N9 178°; C7-C8-N9-H28 52°; C2 on C4 equatorial; C8 on C7 equatorial; Cl11 on C10 axial, 0.61
3: C1-C2-C4-C5 -167°; C6-C7-C8-N9 178°; C7-C8-N9-H28 52°; C2 on C4 equatorial; C8 on C7 equatorial; Cl11 on C10 axial, 0.66
4: C1-C2-C4-C5 58°; C6-C7-C8-N9 -66°; C7-C8-N9-H28 -72°; C2 on C4 equatorial; C8 on C7 equatorial; Cl11 on C10 axial, 1.18
5: C1-C2-C4-C5 -57°; C6-C7-C8-N9 -67°; C7-C8-N9-H28 -169°; C2 on C4 equatorial; C8 on C7 equatorial; Cl11 on C10 axial, 1.30